# Geometry and vibrations (computed, gas phase, Å, at the energy minimum)

## C=CCCC=C=C[Si](C)(C)C, C10H18Si

29
C=CCCC=C=C[Si](C)(C)C
C 0.5890 -0.2967 -2.9671
H -0.1301 2.7763 -3.7592
H -1.2495 -4.4330 2.9627
C 0.2348 -1.4595 1.9018
Si 0.2066 1.1822 -1.8921
H 0.1651 2.0111 2.5189
H 0.4236 -1.2284 -2.4246
H -1.6664 -3.4138 1.4786
H 1.2791 -1.4868 1.5803
H 1.5379 2.8192 -3.1912
H 0.5878 -0.2570 3.6539
H 0.2744 3.6302 -2.2680
H -1.7880 1.9621 -0.6499
H 1.6286 -0.2838 -3.2976
C 0.4985 2.7476 -2.8677
C -1.5542 1.1086 -1.2870
C 0.3622 1.0760 2.0061
H -1.7348 0.2027 -0.7070
H -0.3735 -1.4191 0.9958
H -2.2485 1.1139 -2.1287
C -0.0901 -2.6958 2.6774
H 2.4305 1.1528 -0.5569
C 1.3514 1.1569 -0.4174
H 0.5033 -2.8750 3.5688
C 0.8903 1.1254 0.8082
C -1.0525 -3.5596 2.3581
H -1.0409 -0.1514 3.0323
C 0.0079 -0.1982 2.7284
H -0.0426 -0.3068 -3.8567

Vibrational wavenumbers, cm⁻¹: 16, 33, 49, 82, 93, 108, 144, 161, 164, 172, 183, 199, 216, 237, 266, 300, 371, 432, 453, 612, 630, 642, 663, 676, 698, 704, 714, 770, 783, 790, 862, 866, 878, 883, 912, 934, 955, 999, 1025, 1067, 1122, 1135, 1219, 1236, 1279, 1287, 1288, 1295, 1314, 1327, 1383, 1407, 1456, 1457, 1460, 1460, 1467, 1470, 1476, 1484, 1497, 1695, 1996, 3020, 3027, 3028, 3029, 3031, 3052, 3080, 3106, 3109, 3110, 3112, 3113, 3115, 3117, 3136, 3145, 3146, 3234
Zero-point energy: 650 kJ/mol
Entropy at 298.15 K (vibrations below 60 cm^-1 counted as 60): 528.8 J/(mol K)
Rotational constants (GHz): 1.511, 0.420, 0.374

## C=CCCC=C=Cc1ccc(Cl)cc1, C13H13Cl

27
C=CCCC=C=Cc1ccc(Cl)cc1
C -0.5512 1.3140 -2.0873
C 2.7431 -1.8251 1.7828
H -3.2554 0.9315 0.9853
C 2.3204 0.5544 1.7347
C 0.5361 -0.9958 1.2082
H 2.6830 1.5639 1.8612
C -2.6322 0.5378 0.1877
Cl 4.8267 -0.2166 2.3864
C 3.1820 -0.5188 1.9360
C -0.8494 -1.2802 0.8115
H -2.2801 0.8810 -3.2351
C 1.0056 0.3112 1.3713
C 0.6142 0.6898 -1.9282
H -1.7403 -0.4492 -2.2196
H 0.6709 -0.3901 -1.8872
C -2.8978 1.0620 -1.2011
C -1.8751 0.6334 -2.2508
H -0.5690 2.4001 -2.1085
H 1.5394 1.2387 -1.8261
H -3.8949 0.7323 -1.5031
H -2.9428 2.1535 -1.1574
C 1.4205 -2.0540 1.4210
H -1.1379 -2.3254 0.7731
H 0.3309 1.1398 1.2057
H 1.0723 -3.0714 1.2996
H 3.4251 -2.6464 1.9446
C -1.7443 -0.3706 0.4956

Vibrational wavenumbers, cm⁻¹: 30, 36, 56, 91, 103, 112, 165, 205, 252, 289, 331, 349, 361, 390, 417, 427, 498, 523, 620, 638, 656, 690, 705, 746, 829, 836, 841, 850, 893, 902, 935, 942, 963, 977, 982, 1017, 1034, 1059, 1117, 1121, 1126, 1139, 1195, 1222, 1241, 1246, 1291, 1314, 1322, 1334, 1360, 1380, 1420, 1458, 1465, 1486, 1487, 1532, 1618, 1643, 1696, 2008, 3023, 3032, 3060, 3082, 3129, 3131, 3140, 3145, 3179, 3190, 3210, 3212, 3234
Zero-point energy: 573 kJ/mol
Entropy at 298.15 K (vibrations below 60 cm^-1 counted as 60): 492.8 J/(mol K)
Rotational constants (GHz): 1.361, 0.279, 0.255